Calculated geometry (isolated molecules, Å, at the energy minimum)

**CS/C(C)=C\c1ccc(N)cc1, C10H13NS**

25
CS/C(C)=C\c1ccc(N)cc1 C10H13NS
H -3.614 2.294 -1.679
H 1.910 0.614 1.967
C 0.313 1.299 -0.028
C 0.827 -0.046 0.236
H -1.333 3.371 -1.829
H 2.817 -1.595 2.531
C 2.184 -1.479 1.660
C 1.081 -2.411 -0.255
S -2.021 0.520 -1.204
N 2.360 -3.859 1.216
C -0.848 1.685 -0.590
H -2.051 3.441 -0.225
C -1.160 3.142 -0.777
H -0.031 -1.058 -1.461
H 3.204 -3.851 1.764
H -4.344 0.715 -1.357
H -0.326 3.746 -0.424
H -3.762 1.695 -0.004
H 0.961 2.105 0.304
H 2.430 -4.501 0.445
C 1.892 -2.590 0.866
C -3.577 1.417 -1.038
C 1.666 -0.235 1.341
C 0.562 -1.162 -0.565
H 0.860 -3.257 -0.894

Rotational constants (GHz): 2.014, 0.389, 0.341

**CS/C(C)=C/c1ccc([N+](=O)[O-])cc1, C10H11NO2S**

25
CS/C(C)=C/c1ccc([N+](=O)[O-])cc1 C10H11NO2S
C 0.958 -0.733 -1.571
C -0.285 -0.268 -2.269
C 0.428 0.154 0.728
H 2.133 1.114 1.613
C -1.035 1.458 2.691
H -1.458 -0.702 0.148
C 0.338 1.645 2.643
H 2.220 -0.879 0.077
H 0.600 -1.933 -4.298
S 2.228 -1.446 -2.569
H 2.003 -3.008 -4.303
N -1.809 2.146 3.729
C 1.274 -2.509 -3.669
H 0.720 -3.257 -3.107
O -1.198 2.853 4.517
H -0.027 0.164 -3.235
C 1.061 0.983 1.664
C -0.958 -0.023 0.823
H -0.975 -1.093 -2.451
H -0.805 0.485 -1.680
O -3.019 1.970 3.744
H 0.815 2.294 3.360
H -2.762 0.491 1.889
C 1.252 -0.536 -0.273
C -1.696 0.628 1.801

Rotational constants (GHz): 2.307, 0.219, 0.204

**CS/C(C)=C/c1ccco1, C8H10OS**

20
CS/C(C)=C/c1ccco1 C8H10OS
C -1.412 0.465 -2.939
O -1.099 0.113 -1.662
C 0.537 0.782 0.038
H -0.423 -2.055 1.217
H -1.528 -0.897 1.942
C 1.371 -1.366 3.200
C -0.862 -1.064 1.095
C -0.053 0.899 -1.274
C -0.596 1.453 -3.378
H 1.082 2.466 -2.267
H 0.448 -1.881 3.454
H 1.964 -1.244 4.103
C 0.291 1.738 -2.296
H 1.362 1.469 0.184
S 1.059 0.301 2.588
H -1.440 -1.061 0.178
H -0.623 1.917 -4.347
H -2.226 -0.074 -3.386
H 1.940 -1.946 2.477
C 0.209 -0.016 1.073

Rotational constants (GHz): 3.622, 0.526, 0.473

**CS/C(C)=C\c1ccco1, C8H10OS**

20
CS/C(C)=C\c1ccco1 C8H10OS
C -1.018 -1.187 0.199
H -1.320 -3.115 -0.695
H -1.303 -3.119 1.081
C -0.195 -0.777 -0.783
C 1.722 1.828 -2.168
H 2.423 2.013 -2.961
C 0.308 1.767 -0.451
H 0.837 0.453 1.818
H 0.437 -1.031 2.725
H 0.063 -1.502 -1.548
H -0.319 2.040 0.378
C -1.615 -2.562 0.196
O 1.278 0.553 -2.056
H -2.703 -2.504 0.226
C 1.163 2.615 -1.217
C 0.405 0.518 -0.998
H 1.334 3.668 -1.079
C 0.091 -0.043 2.435
S -1.492 -0.167 1.570
H -0.093 0.551 3.328

Rotational constants (GHz): 2.163, 0.737, 0.598

**CS/C=C(\C)C(C)=O, C6H10OS**

18
CS/C=C(\C)C(C)=O C6H10OS
S 0.603 -2.084 0.516
O -1.713 1.858 -1.682
C -0.005 2.472 -0.153
H -0.296 3.469 -0.464
H 2.135 -2.889 2.115
C -1.579 -0.898 -1.432
C -0.688 0.022 -0.658
H 2.653 -1.307 1.516
H -2.600 -0.524 -1.425
C -0.869 1.474 -0.891
H 1.338 -1.427 2.718
H -1.562 -1.905 -1.018
H -0.136 2.376 0.925
H 1.049 2.315 -0.378
H 0.880 0.293 0.737
C 0.255 -0.410 0.200
C 1.799 -1.890 1.850
H -1.265 -0.947 -2.475

Rotational constants (GHz): 3.336, 0.904, 0.722

**CS/C=C(/C)C(N)=O, C5H9NOS**

17
CS/C=C(/C)C(N)=O C5H9NOS
C 0.260 0.196 0.916
H -0.308 -1.123 -3.803
C 0.360 -0.392 -0.288
H 0.159 -0.578 2.912
C 0.894 -0.440 2.120
H -1.651 1.420 -0.437
O -0.118 2.120 2.225
H 1.328 -1.404 1.864
C -0.390 1.511 1.204
N -1.277 1.998 0.295
S -0.169 0.189 -1.853
H 0.954 -1.749 -2.732
H -0.764 -2.088 -2.387
H -1.772 2.830 0.560
H 1.670 0.208 2.522
H 0.883 -1.341 -0.347
C -0.059 -1.357 -2.772

Rotational constants (GHz): 3.189, 1.028, 0.800